Calculated reaction enthalpies from bond strengths (isolated molecules, 298.15 K, bond dissociation enthalpies in kJ/mol, ±3 kJ/mol)

CC(=O)CCc1cccc(C2CC2)c1 + OO (hydrogen peroxide) -> CC(=O)CC(O)c1cccc(C2CC2)c1 + O (water): ΔH -277 kJ/mol
  broken: C-H in CC(=O)CCc1cccc(C2CC2)c1 370, O-O in OO (hydrogen peroxide) 210
  formed: C-O in CC(=O)CC(O)c1cccc(C2CC2)c1 361, H-O in O (water) 496